Bond lengths and angles (calculated, gas phase, atoms numbered as in the SMILES, hydrogens last)

O=C[C@@H]1CCC[C@H](Cl)O1:

bond	length (Å)
O1=C2	1.205
C2-C3	1.524
C3-C4	1.517
C4-C5	1.523
C5-C6	1.521
C6-C7	1.515
C7-Cl8	1.828
C7-O9	1.385
O9-C3	1.430

angle	value (degrees)
O1-C2-C3	122.9
C2-C3-C4	113.6
C2-C3-O9	110.8
C4-C3-O9	113.6
C3-C4-C5	110.7
C4-C5-C6	108.9
C5-C6-C7	111.0
C6-C7-Cl8	108.7
C6-C7-O9	114.1
Cl8-C7-O9	111.0
C7-O9-C3	116.5

O=C[C@@H]1CCC[C@@H](F)O1:

bond	length (Å)
O1=C2	1.205
C2-C3	1.510
C3-C4	1.517
C4-C5	1.524
C5-C6	1.524
C6-C7	1.513
C7-F8	1.391
C7-O9	1.384
O9-C3	1.428

angle	value (degrees)
O1-C2-C3	122.9
C2-C3-C4	113.0
C2-C3-O9	105.7
C4-C3-O9	111.9
C3-C4-C5	109.1
C4-C5-C6	109.5
C5-C6-C7	111.0
C6-C7-F8	108.4
C6-C7-O9	113.5
F8-C7-O9	108.9
C7-O9-C3	113.9

O=C[C@@H]1CCC[C@H](F)O1:

bond	length (Å)
O1=C2	1.205
C2-C3	1.512
C3-C4	1.521
C4-C5	1.524
C5-C6	1.527
C6-C7	1.508
C7-F8	1.362
C7-O9	1.399
O9-C3	1.419

angle	value (degrees)
O1-C2-C3	122.7
C2-C3-C4	112.5
C2-C3-O9	106.2
C4-C3-O9	111.6
C3-C4-C5	109.3
C4-C5-C6	109.9
C5-C6-C7	109.4
C6-C7-F8	110.5
C6-C7-O9	111.8
F8-C7-O9	105.6
C7-O9-C3	111.6

O=[N+]([O-])[C@@H]1CCC[C@H](Br)O1:

bond	length (Å)
O1=N2	1.212
N2-O3	1.224
N2-C4	1.505
C4-C5	1.516
C5-C6	1.525
C6-C7	1.528
C7-C8	1.512
C8-Br9	1.929
C8-O10	1.411
O10-C4	1.396

angle	value (degrees)
O1-N2-O3	126.4
O1-N2-C4	119.0
O3-N2-C4	114.5
N2-C4-C5	108.9
N2-C4-O10	106.9
C5-C4-O10	112.3
C4-C5-C6	108.4
C5-C6-C7	110.2
C6-C7-C8	109.0
C7-C8-Br9	111.4
C7-C8-O10	111.6
Br9-C8-O10	106.3
C8-O10-C4	110.7